Bond dissociation enthalpies, computed (isolated molecules, 298.15 K, some bonds left out, ±0.03 eV):

O=[N+]([O-])c1ccnc(O)c1

bond: radicals formed; bond dissociation enthalpy (eV)
C-N: O=[N+][O-] + Oc1c[c]ccn1; 3.059
O-H: [O]c1cc([N+](=O)[O-])ccn1 + hydrogen atom, [H]; 4.303
C-H: O=[N+]([O-])c1c[c]nc(O)c1 + hydrogen atom, [H]; 4.752
C-O: O=[N+]([O-])c1c[c]ncc1 + hydroxyl radical, [OH]; 5.018
C-H: O=[N+]([O-])c1[c]cnc(O)c1 + hydrogen atom, [H]; 5.103
C-H: O=[N+]([O-])c1[c]c(O)ncc1 + hydrogen atom, [H]; 5.111

CCOc1occc1C(=O)c1ccc2ccncc2c1

C-O: ethyl radical, [CH2]C + [O]c1occc1C(=O)c1ccc2ccncc2c1; 2.165
C-C: methyl radical, [CH3] + [CH2]Oc1occc1C(=O)c1ccc2ccncc2c1; 3.945
C-H: C[CH]Oc1occc1C(=O)c1ccc2ccncc2c1 + hydrogen atom, [H]; 4.237
C-C: CCOc1occc1[C]=O + [c]1ccc2ccncc2c1; 4.249
C-H: [CH2]COc1occc1C(=O)c1ccc2ccncc2c1 + hydrogen atom, [H]; 4.474
C-H: CCOc1occc1C(=O)c1ccc2ccn[c]c2c1 + hydrogen atom, [H]; 4.592
C-C: CCOc1[c]cco1 + O=[C]c1ccc2ccncc2c1; 4.648
C-H: CCOc1occc1C(=O)c1ccc2c[c]ncc2c1 + hydrogen atom, [H]; 4.718
C-O: CC[O] + O=C(c1[c]occ1)c1ccc2ccncc2c1; 4.743
C-H: CCOc1occc1C(=O)c1[c]c2cnccc2cc1 + hydrogen atom, [H]; 4.895
C-H: CCOc1occc1C(=O)c1[c]cc2ccncc2c1 + hydrogen atom, [H]; 4.915
C-H: CCOc1occc1C(=O)c1c[c]c2ccncc2c1 + hydrogen atom, [H]; 4.916
C-H: CCOc1occc1C(=O)c1ccc2[c]cncc2c1 + hydrogen atom, [H]; 4.922
C-H: CCOc1oc[c]c1C(=O)c1ccc2ccncc2c1 + hydrogen atom, [H]; 5.235
C-H: CCOc1o[c]cc1C(=O)c1ccc2ccncc2c1 + hydrogen atom, [H]; 5.248

C=CCNS(=O)(=O)COC

C-S: C=CCN[S](=O)=O + [CH2]OC; 3.005
N-S: C=CC[NH] + COC[S](=O)=O; 3.214
C-N: allyl radical, [CH2]C=C + COCS([NH])(=O)=O; 3.280
C-H: C=C[CH]NS(=O)(=O)COC + hydrogen atom, [H]; 3.581
C-O: C=CCNS(=O)(=O)C[O] + methyl radical, [CH3]; 3.733
C-O: [CH2]S(=O)(=O)NCC=C + methoxy radical, C[O]; 3.737
C-C: vinyl radical, [CH]=C + [CH2]NS(=O)(=O)COC; 4.149
C-H: C=CCNS(=O)(=O)[CH]OC + hydrogen atom, [H]; 4.169
C-H: [CH2]OCS(=O)(=O)NCC=C + hydrogen atom, [H]; 4.260
N-H: C=CC[N]S(=O)(=O)COC + hydrogen atom, [H]; 4.534
C-H: C=[C]CNS(=O)(=O)COC + hydrogen atom, [H]; 4.780
C-H: [CH]=CCNS(=O)(=O)COC + hydrogen atom, [H]; 4.838

O=C(O)CSSCc1ccc([N+](=O)[O-])cc1

C-S: O=C(O)CS[S] + [CH2]c1ccc([N+](=O)[O-])cc1; 2.166
C-S: [CH2]C(=O)O + O=[N+]([O-])c1ccc(CS[S])cc1; 2.396
S-S: O=C(O)C[S] + O=[N+]([O-])c1ccc(C[S])cc1; 3.007
C-H: O=C(O)CSS[CH]c1ccc([N+](=O)[O-])cc1 + hydrogen atom, [H]; 3.715
C-C: O=[C]O + [CH2]SSCc1ccc([N+](=O)[O-])cc1; 3.735
C-H: O=C(O)[CH]SSCc1ccc([N+](=O)[O-])cc1 + hydrogen atom, [H]; 3.819
C-C: [CH2]SSCC(=O)O + O=[N+]([O-])c1cc[c]cc1; 4.354
C-O: O=[C]CSSCc1ccc([N+](=O)[O-])cc1 + hydroxyl radical, [OH]; 4.706
O-H: [O]C(=O)CSSCc1ccc([N+](=O)[O-])cc1 + hydrogen atom, [H]; 4.746
C-H: O=C(O)CSSCc1[c]cc([N+](=O)[O-])cc1 + hydrogen atom, [H]; 4.924
C-H: O=C(O)CSSCc1c[c]c([N+](=O)[O-])cc1 + hydrogen atom, [H]; 5.003

NC(O)c1cccc(CCn2c(Cl)ccc2Cl)c1CCO

C-N: [CH2]Cc1cccc(C(N)O)c1CCO + ClC1=CC=C(Cl)[N]1; 3.158
C-C: [CH2]c1cccc(C(N)O)c1CCO + [CH2]n1c(Cl)ccc1Cl; 3.226
C-C: [CH2]c1c(CCn2c(Cl)ccc2Cl)cccc1C(N)O + [CH2]O; 3.240
C-N: amino radical, [NH2] + O[CH]c1cccc(CCn2c(Cl)ccc2Cl)c1CCO; 3.312
C-O: N[CH]c1cccc(CCn2c(Cl)ccc2Cl)c1CCO + hydroxyl radical, [OH]; 3.578
C-H: N[C](O)c1cccc(CCn2c(Cl)ccc2Cl)c1CCO + hydrogen atom, [H]; 3.708
C-H: NC(O)c1cccc(CCn2c(Cl)ccc2Cl)c1[CH]CO + hydrogen atom, [H]; 3.971
C-H: NC(O)c1cccc([CH]Cn2c(Cl)ccc2Cl)c1CCO + hydrogen atom, [H]; 3.992
C-O: [CH2]Cc1c(CCn2c(Cl)ccc2Cl)cccc1C(N)O + hydroxyl radical, [OH]; 4.124
C-H: NC(O)c1cccc(CCn2c(Cl)ccc2Cl)c1C[CH]O + hydrogen atom, [H]; 4.154
C-C: N[CH]O + OCCc1[c]cccc1CCn1c(Cl)ccc1Cl; 4.209
C-H: NC(O)c1cccc(C[CH]n2c(Cl)ccc2Cl)c1CCO + hydrogen atom, [H]; 4.323
C-C: NC(O)c1[c]c(CCn2c(Cl)ccc2Cl)ccc1 + [CH2]CO; 4.380
N-H: [NH]C(O)c1cccc(CCn2c(Cl)ccc2Cl)c1CCO + hydrogen atom, [H]; 4.405
C-Cl: NC(O)c1cccc(CCn2[c]ccc2Cl)c1CCO + chlorine atom, [Cl]; 4.426
C-C: NC(O)c1ccc[c]c1CCO + [CH2]Cn1c(Cl)ccc1Cl; 4.526
O-H: NC(O)c1cccc(CCn2c(Cl)ccc2Cl)c1CC[O] + hydrogen atom, [H]; 4.573
O-H: NC([O])c1cccc(CCn2c(Cl)ccc2Cl)c1CCO + hydrogen atom, [H]; 4.584
C-H: NC(O)c1cc[c]c(CCn2c(Cl)ccc2Cl)c1CCO + hydrogen atom, [H]; 4.868
C-H: NC(O)c1c[c]cc(CCn2c(Cl)ccc2Cl)c1CCO + hydrogen atom, [H]; 4.885
C-H: NC(O)c1[c]ccc(CCn2c(Cl)ccc2Cl)c1CCO + hydrogen atom, [H]; 4.895
C-H: NC(O)c1cccc(CCn2c(Cl)[c]cc2Cl)c1CCO + hydrogen atom, [H]; 5.230

CCN1CCC(N)CC1

C-N: ethyl radical, [CH2]C + NC1CC[N]CC1; 3.494
C-C: methyl radical, [CH3] + [CH2]N1CCC(N)CC1; 3.523
C-N: CCN1CC[CH]CC1 + amino radical, [NH2]; 3.763
C-H: CCN1CC[C](N)CC1 + hydrogen atom, [H]; 3.961
C-H: CCN1[CH]CC(N)CC1 + hydrogen atom, [H]; 3.985
C-H: C[CH]N1CCC(N)CC1 + hydrogen atom, [H]; 3.995
C-H: CCN1C[CH]C(N)CC1 + hydrogen atom, [H]; 4.363
N-H: CCN1CCC([NH])CC1 + hydrogen atom, [H]; 4.366
C-H: [CH2]CN1CCC(N)CC1 + hydrogen atom, [H]; 4.379

CS(=O)(=O)c1cccc(C(=O)C(Cl)c2conn2)c1

C-Cl: CS(=O)(=O)c1cccc(C(=O)[CH]c2conn2)c1 + chlorine atom, [Cl]; 2.691
C-C: CS(=O)(=O)c1cccc([C]=O)c1 + Cl[CH]c1conn1; 3.055
C-S: methyl radical, [CH3] + O=C(c1cccc([S](=O)=O)c1)C(Cl)c1conn1; 3.145
C-S: C[S](=O)=O + O=C(c1c[c]ccc1)C(Cl)c1conn1; 3.565
C-H: CS(=O)(=O)c1cccc(C(=O)[C](Cl)c2conn2)c1 + hydrogen atom, [H]; 3.584
C-C: CS(=O)(=O)c1c[c]ccc1 + O=[C]C(Cl)c1conn1; 4.360
C-C: CS(=O)(=O)c1cccc(C(=O)[CH]Cl)c1 + [c]1conn1; 4.386
C-H: [CH2]S(=O)(=O)c1cccc(C(=O)C(Cl)c2conn2)c1 + hydrogen atom, [H]; 4.528
C-H: CS(=O)(=O)c1cc[c]c(C(=O)C(Cl)c2conn2)c1 + hydrogen atom, [H]; 4.893
C-H: CS(=O)(=O)c1[c]c(C(=O)C(Cl)c2conn2)ccc1 + hydrogen atom, [H]; 4.909
C-H: CS(=O)(=O)c1c[c]cc(C(=O)C(Cl)c2conn2)c1 + hydrogen atom, [H]; 4.925
C-H: CS(=O)(=O)c1[c]ccc(C(=O)C(Cl)c2conn2)c1 + hydrogen atom, [H]; 4.981

CC(=O)OC(N)C(=O)NCC(C)C

C-O: CC([O])=O + CC(C)CNC(=O)[CH]N; 3.502
C-C: [CH2]NC(=O)C(N)OC(C)=O + isopropyl radical, C[CH]C; 3.534
C-C: CC(=O)O[CH]N + CC(C)CN[C]=O; 3.703
C-N: CC(=O)O[CH]C(=O)NCC(C)C + amino radical, [NH2]; 3.724
C-H: CC(=O)O[C](N)C(=O)NCC(C)C + hydrogen atom, [H]; 3.778
C-C: C[CH]CNC(=O)C(N)OC(C)=O + methyl radical, [CH3]; 3.882
C-H: CC(=O)OC(N)C(=O)N[CH]C(C)C + hydrogen atom, [H]; 4.029
C-C: methyl radical, [CH3] + CC(C)CNC(=O)C(N)O[C]=O; 4.085
C-H: C[C](C)CNC(=O)C(N)OC(C)=O + hydrogen atom, [H]; 4.230
C-O: acetyl radical, C[C]=O + CC(C)CNC(=O)C(N)[O]; 4.259
C-H: [CH2]C(=O)OC(N)C(=O)NCC(C)C + hydrogen atom, [H]; 4.260
C-N: CC(=O)OC(N)C([NH])=O + [CH2]C(C)C; 4.349
C-N: CC(=O)OC(N)[C]=O + CC(C)C[NH]; 4.386
C-H: [CH2]C(C)CNC(=O)C(N)OC(C)=O + hydrogen atom, [H]; 4.421
N-H: CC(=O)OC([NH])C(=O)NCC(C)C + hydrogen atom, [H]; 4.477
N-H: CC(=O)OC(N)C(=O)[N]CC(C)C + hydrogen atom, [H]; 4.777